# Calculated conformers (isolated molecules, atoms numbered as in the SMILES, hydrogens last, machine-learned potential, ±0.1 kcal/mol)

## Cc1ccc(/C=C/N(C)CC#N)cc1

conformer: shape, energy above the lowest (kcal/mol)
1: C4-C5-C6-C7 -154°; C6-C7-N8-C9 -142°; C7-N8-C10-C11 -71°, 0.00
2: C4-C5-C6-C7 -24°; C6-C7-N8-C9 6°; C7-N8-C10-C11 -75°, 0.03
3: C4-C5-C6-C7 19°; C6-C7-N8-C9 -141°; C7-N8-C10-C11 169°, 1.27

## Cc1ccc(/C=C\N(C)CC#N)cc1

1: C4-C5-C6-C7 26°; C6-C7-N8-C9 -173°; C7-N8-C10-C11 -158°, 0.00
2: C4-C5-C6-C7 159°; C6-C7-N8-C9 -62°; C7-N8-C10-C11 68°, 0.10
3: C4-C5-C6-C7 24°; C6-C7-N8-C9 60°; C7-N8-C10-C11 -68°, 0.13
4: C4-C5-C6-C7 -108°; C6-C7-N8-C9 162°; C7-N8-C10-C11 65°, 0.41
5: C4-C5-C6-C7 159°; C6-C7-N8-C9 -60°; C7-N8-C10-C11 -166°, 1.41

## C=C/C=C(/C(N)=O)C(=O)NC(C)=O

1: C1-C2-C3-C4 -177°; C3-C4-C5-N6 164°; C4-C5-N6-H18 -174°; C3-C4-C8-O9 -132°; C4-C8-N10-C11 -177°; hydrogen bond N6-H···O9 2.01 Å, 0.00
2: C1-C2-C3-C4 -178°; C3-C4-C5-N6 40°; C4-C5-N6-H18 19°; C3-C4-C8-O9 -30°; C4-C8-N10-C11 180°; hydrogen bond N10-H···O7 1.88 Å, 0.39
3: C1-C2-C3-C4 -39°; C3-C4-C5-N6 -163°; C4-C5-N6-H18 15°; C3-C4-C8-O9 128°; C4-C8-N10-C11 175°; hydrogen bond N6-H···O9 2.03 Å, 3.05

## C=C/C=C(\C(N)=O)C(=O)NC(C)=O

1: C1-C2-C3-C4 -177°; C3-C4-C5-N6 47°; C4-C5-N6-H18 13°; C3-C4-C8-O9 -20°; C4-C8-N10-C11 179°; hydrogen bond N10-H···O7 1.92 Å, 0.00
2: C1-C2-C3-C4 178°; C3-C4-C5-N6 -150°; C4-C5-N6-H18 -178°; C3-C4-C8-O9 139°; C4-C8-N10-C11 174°; hydrogen bond N6-H···O9 1.95 Å, 0.16

## CC(=O)CCOC(=N)C[SiH3]

1: C1-C2-C4-C5 -51°; C2-C4-C5-O6 -49°; C4-C5-O6-C7 -79°; C5-O6-C7-N8 -5°; O6-C7-C9-Si10 -73°, 0.00
2: C1-C2-C4-C5 -160°; C2-C4-C5-O6 70°; C4-C5-O6-C7 -176°; C5-O6-C7-N8 -4°; O6-C7-C9-Si10 71°, 0.05
3: C1-C2-C4-C5 114°; C2-C4-C5-O6 -62°; C4-C5-O6-C7 -178°; C5-O6-C7-N8 2°; O6-C7-C9-Si10 -56°, 0.07
4: C1-C2-C4-C5 -160°; C2-C4-C5-O6 69°; C4-C5-O6-C7 80°; C5-O6-C7-N8 -2°; O6-C7-C9-Si10 -79°, 0.17
5: C1-C2-C4-C5 -50°; C2-C4-C5-O6 -51°; C4-C5-O6-C7 -80°; C5-O6-C7-N8 -4°; O6-C7-C9-Si10 74°, 0.64

## C=CCC(=C)CO/C=C/OC

1: C1-C2-C3-C4 111°; C2-C3-C4-C5 113°; C3-C4-C6-O7 -53°; C4-C6-O7-C8 -66°; C6-O7-C8-C9 -141°, 0.00
2: C1-C2-C3-C4 -117°; C2-C3-C4-C5 11°; C3-C4-C6-O7 58°; C4-C6-O7-C8 -178°; C6-O7-C8-C9 -1°, 0.21
3: C1-C2-C3-C4 -115°; C2-C3-C4-C5 10°; C3-C4-C6-O7 -53°; C4-C6-O7-C8 -67°; C6-O7-C8-C9 -141°, 0.28
4: C1-C2-C3-C4 -117°; C2-C3-C4-C5 10°; C3-C4-C6-O7 -53°; C4-C6-O7-C8 176°; C6-O7-C8-C9 135°, 0.91
5: C1-C2-C3-C4 118°; C2-C3-C4-C5 -15°; C3-C4-C6-O7 174°; C4-C6-O7-C8 -82°; C6-O7-C8-C9 9°, 1.17